Calculated geometry (gas phase, Å, at the energy minimum)

18
C5H9FN2O
C 0.016 1.087 1.191
H -1.262 -1.504 -1.831
N 0.867 -1.124 0.419
N 0.050 0.690 2.597
C 0.119 0.004 -1.166
O 2.176 -1.448 -1.519
H 0.405 1.441 3.171
H -0.750 1.834 0.953
H 0.988 1.512 0.936
H -0.884 0.488 2.930
H -1.195 -0.571 0.536
F -1.993 0.337 -2.171
H 0.461 0.997 -1.456
H -0.488 -0.584 -3.141
C -0.899 -0.522 -2.136
C -0.212 -0.137 0.338
C 1.275 -0.979 -0.876
H 1.326 -1.521 1.223

Structure: NC[C@@H]1NC(=O)[C@H]1CF

19
C5H10N2O2
C -1.316 -1.707 -0.076
C 0.524 -0.651 -1.568
H 0.330 -1.328 -2.398
O -1.694 -2.798 -0.407
N 1.096 1.798 0.501
N -1.220 -1.089 1.147
H 2.011 2.058 0.843
H 1.281 -1.128 -0.936
H 0.490 0.758 2.280
C -0.728 0.186 0.624
H -1.453 0.998 0.725
H 1.329 -0.195 1.065
H -1.514 -0.008 -1.440
H -1.597 -1.349 2.043
C -0.765 -0.464 -0.795
H 1.135 1.163 -1.368
O 0.997 0.559 -2.116
H 0.487 2.587 0.675
C 0.607 0.608 1.201

Structure: NC[C@@H]1NC(=O)[C@@H]1CO

28
C11H14N2O
H -0.436 -2.404 -0.420
C 0.097 1.112 0.979
C 0.220 -0.925 -1.826
H -1.083 1.362 -0.785
H -0.662 0.243 2.792
H -0.178 -0.031 -2.306
C -2.810 -0.826 -0.809
O -3.936 -0.403 -0.860
H 1.422 0.555 4.059
H -2.326 -2.183 -2.433
H 1.074 -1.501 -3.599
H 1.098 -0.633 -1.241
H -1.699 -1.002 1.060
H 3.236 2.367 0.631
C -1.579 -0.552 0.075
H 3.388 1.612 2.984
C 1.207 1.715 0.390
H -2.003 1.425 0.698
C -1.178 0.909 0.202
H 1.145 2.050 -0.637
C -0.827 -1.504 -0.902
N -2.116 -1.737 -1.555
C 2.387 1.895 1.105
N 0.499 -1.908 -2.875
H 1.023 -2.685 -2.493
C 1.369 0.877 3.028
C 0.193 0.700 2.310
C 2.473 1.473 2.426

Structure: NC[C@@H]1NC(=O)[C@@H]1Cc1ccccc1